# Calculated isomers (gas phase, 298.15 K)

## C10H10N2OSi (±0.03 eV)

isomer: ΔH relative to the lowest isomer listed (eV)
N#Cc1ccc([C@](O)(C#N)C[SiH3])cc1: 1.311
N#Cc1ccc(CC(=O)/N=C\[SiH3])cc1: 1.517
N#CCCO[SiH2]c1ccc(C#N)cc1: 0.000

## C10H10N2O (±0.02 eV)

COc1ccc(-c2cc[nH]n2)cc1: 1.012
CCOc1ncc2ccccc2n1: 0.000
OCCc1cnc2ncccc2c1: 0.336
N#CCC(=O)NCc1ccccc1: 0.013

## C7H5NO (±0.008 eV)

N#C/C=C/c1ccco1: 0.000
N#C/C=C\c1ccco1: 0.013

## C12H21NO2 (±0.03 eV)

CO[C@]1(C(C)=O)C[C@H]2CCC[C@H]2N[C@@H]1C: 1.262
CO[C@]12CCCC[C@@H]1[C@@H](C(N)=O)CCC2: 0.000
OCC[C@H]1[C@@H]2CCC[C@H]2CC[C@@H]1/C=N/O: 2.281
CC(=O)C[C@H](C)[C@H]1CCC[C@@H](/C=N/O)C1: 2.060